**Conformers, computed (gas phase, atoms numbered as in the SMILES, hydrogens last, ±0.1 kcal/mol)**

**CN(C)c1cccc(NC(=O)CC(C)(C)C)c1**

conformer,shape,ΔE (kcal/mol)
1,C1-N2-C4-C5 -164°; C7-C8-N9-C10 -176°; C8-N9-C10-O11 -3°; N9-C10-C12-C13 -104°; C10-C12-C13-C14 55°,0.00
2,C1-N2-C4-C5 -162°; C7-C8-N9-C10 176°; C8-N9-C10-O11 2°; N9-C10-C12-C13 102°; C10-C12-C13-C14 -58°,0.00
3,C1-N2-C4-C5 18°; C7-C8-N9-C10 175°; C8-N9-C10-O11 2°; N9-C10-C12-C13 100°; C10-C12-C13-C14 60°,0.04
4,C1-N2-C4-C5 -20°; C7-C8-N9-C10 -7°; C8-N9-C10-O11 3°; N9-C10-C12-C13 101°; C10-C12-C13-C14 -176°,1.08
5,C1-N2-C4-C5 -164°; C7-C8-N9-C10 -2°; C8-N9-C10-O11 -1°; N9-C10-C12-C13 -107°; C10-C12-C13-C14 55°,1.10

**CC(C)[C@@H]1CCN(O)C1**

conformer,shape,ΔE (kcal/mol)
1,C1-C2-C4-C5 -65°; C6-N7-O8-H22 126°,0.00
2,C1-C2-C4-C5 173°; C6-N7-O8-H22 -124°,0.22
3,C1-C2-C4-C5 -56°; C6-N7-O8-H22 127°,0.60
4,C1-C2-C4-C5 -177°; C6-N7-O8-H22 -122°,0.64
5,C1-C2-C4-C5 -63°; C6-N7-O8-H22 -123°,0.93

**CC/C=C(/c1ccco1)C1CC1**

conformer,shape,ΔE (kcal/mol)
1,C1-C2-C3-C4 119°; C3-C4-C5-C6 -177°; C3-C4-C10-C11 -52°,0.00
2,C1-C2-C3-C4 128°; C3-C4-C5-C6 177°; C3-C4-C10-C11 120°,0.22
3,C1-C2-C3-C4 -121°; C3-C4-C5-C6 30°; C3-C4-C10-C11 -62°,2.28

**CC/C=C(\c1ccco1)C1CC1**

conformer,shape,ΔE (kcal/mol)
1,C1-C2-C3-C4 97°; C3-C4-C5-C6 166°; C3-C4-C10-C11 -26°,0.00
2,C1-C2-C3-C4 86°; C3-C4-C5-C6 180°; C3-C4-C10-C11 103°,0.32
3,C1-C2-C3-C4 139°; C3-C4-C5-C6 -167°; C3-C4-C10-C11 99°,0.35
4,C1-C2-C3-C4 148°; C3-C4-C5-C6 -177°; C3-C4-C10-C11 -33°,0.77
5,C1-C2-C3-C4 101°; C3-C4-C5-C6 -32°; C3-C4-C10-C11 101°,0.86

**CC(=O)CN(C)C(=O)CP(C)C**

conformer,shape,ΔE (kcal/mol)
1,C1-C2-C4-N5 -162°; C2-C4-N5-C6 -90°; C4-N5-C7-O8 8°; N5-C7-C9-P10 80°; C7-C9-P10-C11 57°,0.00
2,C1-C2-C4-N5 -156°; C2-C4-N5-C6 -95°; C4-N5-C7-O8 3°; N5-C7-C9-P10 100°; C7-C9-P10-C11 -52°,0.02
3,C1-C2-C4-N5 -165°; C2-C4-N5-C6 -84°; C4-N5-C7-O8 11°; N5-C7-C9-P10 -75°; C7-C9-P10-C11 -165°,0.28
4,C1-C2-C4-N5 -40°; C2-C4-N5-C6 -76°; C4-N5-C7-O8 0°; N5-C7-C9-P10 81°; C7-C9-P10-C11 70°,0.67
5,C1-C2-C4-N5 39°; C2-C4-N5-C6 74°; C4-N5-C7-O8 -4°; N5-C7-C9-P10 97°; C7-C9-P10-C11 -45°,1.84

**O=C(O)C[C@H]1C=C[C@@H](C(=O)O)C=C1**

conformer,shape,ΔE (kcal/mol)
1,O1-C2-O3-H14 -1°; O1-C2-C4-C5 -11°; C2-C4-C5-C6 169°; C7-C8-C9-O10 8°; C8-C9-O11-H21 -179°,0.00
2,O1-C2-O3-H14 0°; O1-C2-C4-C5 -12°; C2-C4-C5-C6 169°; C7-C8-C9-O10 120°; C8-C9-O11-H21 180°,0.10
3,O1-C2-O3-H14 11°; O1-C2-C4-C5 -85°; C2-C4-C5-C6 -62°; C7-C8-C9-O10 9°; C8-C9-O11-H21 -177°,0.63